## Geometry and vibrations of CC(=O)O/C(CCC(=O)O)=N\O, C6H9NO5 (computed, isolated molecules, Å, at the energy minimum)

Vibrational wavenumbers, cm⁻¹: 41, 57, 63, 84, 105, 120, 141, 184, 231, 292, 336, 379, 399, 419, 492, 508, 570, 589, 621, 635, 663, 703, 820, 863, 935, 955, 972, 1032, 1041, 1069, 1070, 1166, 1221, 1232, 1254, 1300, 1326, 1379, 1408, 1426, 1436, 1462, 1473, 1480, 1486, 1723, 1810, 1823, 3060, 3066, 3074, 3120, 3136, 3146, 3184, 3774, 3845
Zero-point energy: 420 kJ/mol
Entropy at 298.15 K (vibrations below 60 cm^-1 counted as 60): 473.7 J/(mol K)
Rotational constants (GHz): 1.345, 0.777, 0.595

21
CC(=O)O/C(CCC(=O)O)=N\O
C -1.9178 0.9292 1.8540
C -1.0445 0.8566 0.6461
O -1.3985 0.7534 -0.4948
O 0.2697 0.8832 1.0098
C 1.1839 0.8324 -0.0218
C 1.7672 -0.4965 -0.3687
C 0.8645 -1.3475 -1.2601
C -0.2828 -1.9934 -0.5346
O -0.4248 -2.0511 0.6605
O -1.1489 -2.5529 -1.3967
N 1.5731 1.8794 -0.6283
O 0.8960 3.0159 -0.1863
H -1.7875 0.0095 2.4224
H -2.9516 1.0326 1.5461
H -1.6165 1.7633 2.4822
H 2.7002 -0.3077 -0.8941
H 1.9858 -1.0337 0.5539
H 1.4463 -2.1598 -1.6999
H 0.4605 -0.7643 -2.0856
H -1.8486 -2.9499 -0.8633
H 1.2740 3.7016 -0.7409